Conformers, calculated (isolated molecules, atoms numbered as in the SMILES, hydrogens last, machine-learned potential, ±0.4 kJ/mol)

**CP(C)C=C=CBr**

conformer: shape, relative energy (kJ/mol)
1: C1-P2-C4-C5 -117°, 0.00
2: C1-P2-C4-C5 126°, 6.07
3: C1-P2-C4-C5 85°, 8.10

**CP(C)C=C=CC#N**

1: C1-P2-C4-C5 115°, 0.00
2: C1-P2-C4-C5 126°, 5.26

**CP(C)C=C=CC1CC1**

1: C1-P2-C4-C5 14°; C5-C6-C7-C8 86°, 0.00
2: C1-P2-C4-C5 -110°; C5-C6-C7-C8 85°, 0.31
3: C1-P2-C4-C5 114°; C5-C6-C7-C8 144°, 0.46
4: C1-P2-C4-C5 12°; C5-C6-C7-C8 -7°, 0.75
5: C1-P2-C4-C5 -112°; C5-C6-C7-C8 -79°, 1.14

**CP(C)C=C=CCCO**

1: C1-P2-C4-C5 128°; C5-C6-C7-C8 16°; C6-C7-C8-O9 67°; C7-C8-O9-H22 -57°, 0.00
2: C1-P2-C4-C5 117°; C5-C6-C7-C8 4°; C6-C7-C8-O9 -67°; C7-C8-O9-H22 81°, 0.30
3: C1-P2-C4-C5 -9°; C5-C6-C7-C8 -3°; C6-C7-C8-O9 67°; C7-C8-O9-H22 -66°, 0.40
4: C1-P2-C4-C5 111°; C5-C6-C7-C8 -119°; C6-C7-C8-O9 -63°; C7-C8-O9-H22 175°, 5.04
5: C1-P2-C4-C5 116°; C5-C6-C7-C8 107°; C6-C7-C8-O9 60°; C7-C8-O9-H22 -71°, 5.46

**CP(C)C=C=CCF**

1: C1-P2-C4-C5 -11°; C5-C6-C7-F8 -113°, 0.00
2: C1-P2-C4-C5 13°; C5-C6-C7-F8 118°, 1.32
3: C1-P2-C4-C5 49°; C5-C6-C7-F8 -114°, 5.06

**CP(C)C=C=CCc1ccccc1**

1: C1-P2-C4-C5 108°; C5-C6-C7-C8 8°; C6-C7-C8-C9 99°, 0.00
2: C1-P2-C4-C5 -18°; C5-C6-C7-C8 106°; C6-C7-C8-C9 -90°, 4.81
3: C1-P2-C4-C5 110°; C5-C6-C7-C8 112°; C6-C7-C8-C9 83°, 5.64
4: C1-P2-C4-C5 109°; C5-C6-C7-C8 92°; C6-C7-C8-C9 -111°, 6.82